Computed conformers (gas phase, atoms numbered as in the SMILES, hydrogens last, ±0.4 kJ/mol):

C=CC[P@@](C)NCN1C[C@@H](N)S[C@@]1(Cl)C#N:

| conformer | shape | ΔE (kJ/mol) |
| --- | --- | --- |
| 1 | C1-C2-C3-P4 -98°; C2-C3-P4-C5 -58°; C3-P4-N6-C7 153°; P4-N6-C7-N8 -128°; N6-C7-N8-C9 -59° | 0.00 |
| 2 | C1-C2-C3-P4 103°; C2-C3-P4-C5 -173°; C3-P4-N6-C7 104°; P4-N6-C7-N8 121°; N6-C7-N8-C9 -52° | 4.64 |
| 3 | C1-C2-C3-P4 -112°; C2-C3-P4-C5 75°; C3-P4-N6-C7 126°; P4-N6-C7-N8 98°; N6-C7-N8-C9 -53° | 6.93 |

C=CC[P@@](C)NCN1C[C@@H](N)S[C@]1(Cl)C#N:

| conformer | shape | ΔE (kJ/mol) |
| --- | --- | --- |
| 1 | C1-C2-C3-P4 111°; C2-C3-P4-C5 179°; C3-P4-N6-C7 143°; P4-N6-C7-N8 -119°; N6-C7-N8-C9 72° | 0.00 |
| 2 | C1-C2-C3-P4 99°; C2-C3-P4-C5 67°; C3-P4-N6-C7 96°; P4-N6-C7-N8 -64°; N6-C7-N8-C9 142° | 2.15 |
| 3 | C1-C2-C3-P4 -106°; C2-C3-P4-C5 -167°; C3-P4-N6-C7 -40°; P4-N6-C7-N8 -141°; N6-C7-N8-C9 67° | 5.86 |
| 4 | C1-C2-C3-P4 100°; C2-C3-P4-C5 71°; C3-P4-N6-C7 72°; P4-N6-C7-N8 58°; N6-C7-N8-C9 70° | 20.53 |
| 5 | C1-C2-C3-P4 100°; C2-C3-P4-C5 67°; C3-P4-N6-C7 97°; P4-N6-C7-N8 -62°; N6-C7-N8-C9 138° | 21.15 |

C=CC[P@@](C)NCN1C[C@H](N)S[C@@]1(Cl)C#N:

| conformer | shape | ΔE (kJ/mol) |
| --- | --- | --- |
| 1 | C1-C2-C3-P4 100°; C2-C3-P4-C5 -65°; C3-P4-N6-C7 87°; P4-N6-C7-N8 150°; N6-C7-N8-C9 -70° | 0.00 |
| 2 | C1-C2-C3-P4 103°; C2-C3-P4-C5 63°; C3-P4-N6-C7 125°; P4-N6-C7-N8 -100°; N6-C7-N8-C9 52° | 0.46 |
| 3 | C1-C2-C3-P4 107°; C2-C3-P4-C5 -59°; C3-P4-N6-C7 125°; P4-N6-C7-N8 101°; N6-C7-N8-C9 -54° | 2.45 |
| 4 | C1-C2-C3-P4 99°; C2-C3-P4-C5 64°; C3-P4-N6-C7 126°; P4-N6-C7-N8 95°; N6-C7-N8-C9 -56° | 5.95 |
| 5 | C1-C2-C3-P4 -93°; C2-C3-P4-C5 -51°; C3-P4-N6-C7 85°; P4-N6-C7-N8 156°; N6-C7-N8-C9 -71° | 13.59 |

C=CC[P@@](C)NCN1C[C@H](N)S[C@]1(Cl)C#N:

| conformer | shape | ΔE (kJ/mol) |
| --- | --- | --- |
| 1 | C1-C2-C3-P4 127°; C2-C3-P4-C5 -176°; C3-P4-N6-C7 119°; P4-N6-C7-N8 -78°; N6-C7-N8-C9 -70° | 0.00 |
| 2 | C1-C2-C3-P4 99°; C2-C3-P4-C5 64°; C3-P4-N6-C7 132°; P4-N6-C7-N8 97°; N6-C7-N8-C9 -76° | 5.34 |
| 3 | C1-C2-C3-P4 -114°; C2-C3-P4-C5 -176°; C3-P4-N6-C7 158°; P4-N6-C7-N8 61°; N6-C7-N8-C9 -133° | 5.66 |
| 4 | C1-C2-C3-P4 103°; C2-C3-P4-C5 -61°; C3-P4-N6-C7 142°; P4-N6-C7-N8 -147°; N6-C7-N8-C9 -170° | 6.38 |
| 5 | C1-C2-C3-P4 108°; C2-C3-P4-C5 -171°; C3-P4-N6-C7 95°; P4-N6-C7-N8 140°; N6-C7-N8-C9 -70° | 7.68 |

C=CC/C=C\OCC(F)F:

| conformer | shape | ΔE (kJ/mol) |
| --- | --- | --- |
| 1 | C1-C2-C3-C4 -9°; C2-C3-C4-C5 93°; C4-C5-O6-C7 -155°; C5-O6-C7-C8 83°; O6-C7-C8-F9 -72° | 0.00 |
| 2 | C1-C2-C3-C4 118°; C2-C3-C4-C5 118°; C4-C5-O6-C7 -172°; C5-O6-C7-C8 86°; O6-C7-C8-F9 -70° | 0.75 |
| 3 | C1-C2-C3-C4 119°; C2-C3-C4-C5 111°; C4-C5-O6-C7 -171°; C5-O6-C7-C8 86°; O6-C7-C8-F9 -70° | 0.86 |
| 4 | C1-C2-C3-C4 -9°; C2-C3-C4-C5 119°; C4-C5-O6-C7 171°; C5-O6-C7-C8 -86°; O6-C7-C8-F9 -173° | 1.26 |
| 5 | C1-C2-C3-C4 117°; C2-C3-C4-C5 116°; C4-C5-O6-C7 -177°; C5-O6-C7-C8 -178°; O6-C7-C8-F9 -173° | 2.56 |

CS[C@@H]1O[C@@H]1F:

| conformer | shape | ΔE (kJ/mol) |
| --- | --- | --- |
| 1 | C1-S2-C3-O4 -88° | 0.00 |
| 2 | C1-S2-C3-O4 37° | 0.87 |
| 3 | C1-S2-C3-O4 138° | 8.75 |